Computed conformers (isolated molecules, atoms numbered as in the SMILES, hydrogens last, ±0.4 kJ/mol)

C=CO[C@@H](/C=C/[Si](C)(C)C)C(F)(F)F

conformer	shape	ΔE (kJ/mol)
1	C1-C2-O3-C4 -8°; C2-O3-C4-C5 84°; O3-C4-C5-C6 4°; C5-C6-Si7-C8 120°; O3-C4-C11-F12 179°	0.00
2	C1-C2-O3-C4 -167°; C2-O3-C4-C5 71°; O3-C4-C5-C6 -124°; C5-C6-Si7-C8 -1°; O3-C4-C11-F12 177°	5.91
3	C1-C2-O3-C4 170°; C2-O3-C4-C5 153°; O3-C4-C5-C6 -139°; C5-C6-Si7-C8 -126°; O3-C4-C11-F12 176°	7.59
4	C1-C2-O3-C4 -173°; C2-O3-C4-C5 81°; O3-C4-C5-C6 4°; C5-C6-Si7-C8 179°; O3-C4-C11-F12 -60°	10.13
5	C1-C2-O3-C4 169°; C2-O3-C4-C5 149°; O3-C4-C5-C6 -5°; C5-C6-Si7-C8 63°; O3-C4-C11-F12 179°	11.12

C=CO[C@@H](/C=C\[Si](C)(C)C)C(F)(F)F

conformer	shape	ΔE (kJ/mol)
1	C1-C2-O3-C4 -3°; C2-O3-C4-C5 78°; O3-C4-C5-C6 -151°; C5-C6-Si7-C8 136°; O3-C4-C11-F12 -63°	0.00
2	C1-C2-O3-C4 171°; C2-O3-C4-C5 150°; O3-C4-C5-C6 6°; C5-C6-Si7-C8 59°; O3-C4-C11-F12 60°	6.37
3	C1-C2-O3-C4 -11°; C2-O3-C4-C5 88°; O3-C4-C5-C6 22°; C5-C6-Si7-C8 43°; O3-C4-C11-F12 -61°	7.56
4	C1-C2-O3-C4 172°; C2-O3-C4-C5 151°; O3-C4-C5-C6 -125°; C5-C6-Si7-C8 61°; O3-C4-C11-F12 178°	8.37

C=CO[C@@H](/C=C/[Si](C)(C)C)C1CCC1

conformer	shape	ΔE (kJ/mol)
1	C1-C2-O3-C4 -6°; C2-O3-C4-C5 80°; O3-C4-C5-C6 9°; C5-C6-Si7-C8 -1°; O3-C4-C11-C12 -53°	0.00
2	C1-C2-O3-C4 -7°; C2-O3-C4-C5 82°; O3-C4-C5-C6 5°; C5-C6-Si7-C8 -4°; O3-C4-C11-C12 66°	0.78
3	C1-C2-O3-C4 -172°; C2-O3-C4-C5 69°; O3-C4-C5-C6 -127°; C5-C6-Si7-C8 122°; O3-C4-C11-C12 172°	4.04
4	C1-C2-O3-C4 -177°; C2-O3-C4-C5 70°; O3-C4-C5-C6 -124°; C5-C6-Si7-C8 123°; O3-C4-C11-C12 -55°	4.72

C=CO[C@@H](/C=C/[Si](C)(C)C)CC#N

conformer	shape	ΔE (kJ/mol)
1	C1-C2-O3-C4 -1°; C2-O3-C4-C5 74°; O3-C4-C5-C6 -147°; C5-C6-Si7-C8 -120°; O3-C4-C11-C12 175°	0.00
2	C1-C2-O3-C4 -8°; C2-O3-C4-C5 82°; O3-C4-C5-C6 7°; C5-C6-Si7-C8 -122°; O3-C4-C11-C12 65°	2.83
3	C1-C2-O3-C4 -6°; C2-O3-C4-C5 79°; O3-C4-C5-C6 12°; C5-C6-Si7-C8 120°; O3-C4-C11-C12 -63°	3.84
4	C1-C2-O3-C4 -176°; C2-O3-C4-C5 75°; O3-C4-C5-C6 7°; C5-C6-Si7-C8 121°; O3-C4-C11-C12 178°	4.59
5	C1-C2-O3-C4 -2°; C2-O3-C4-C5 160°; O3-C4-C5-C6 -134°; C5-C6-Si7-C8 -2°; O3-C4-C11-C12 -66°	5.94

C=CO[C@@H](/C=C\[Si](C)(C)C)CC(C)=O

conformer	shape	ΔE (kJ/mol)
1	C1-C2-O3-C4 -1°; C2-O3-C4-C5 72°; O3-C4-C5-C6 -149°; C5-C6-Si7-C8 -175°; O3-C4-C11-C12 66°	0.00
2	C1-C2-O3-C4 -179°; C2-O3-C4-C5 69°; O3-C4-C5-C6 -133°; C5-C6-Si7-C8 -177°; O3-C4-C11-C12 64°	3.17
3	C1-C2-O3-C4 -179°; C2-O3-C4-C5 70°; O3-C4-C5-C6 -135°; C5-C6-Si7-C8 66°; O3-C4-C11-C12 67°	3.28
4	C1-C2-O3-C4 0°; C2-O3-C4-C5 160°; O3-C4-C5-C6 -113°; C5-C6-Si7-C8 170°; O3-C4-C11-C12 165°	3.72
5	C1-C2-O3-C4 -1°; C2-O3-C4-C5 160°; O3-C4-C5-C6 22°; C5-C6-Si7-C8 51°; O3-C4-C11-C12 170°	6.77

C=CO[C@@H](/C=C/[Si](C)(C)C)[S@@](C)=O

conformer	shape	ΔE (kJ/mol)
1	C1-C2-O3-C4 -8°; C2-O3-C4-C5 86°; O3-C4-C5-C6 1°; C5-C6-Si7-C8 -123°; O3-C4-S11-C12 68°	0.00
2	C1-C2-O3-C4 -11°; C2-O3-C4-C5 86°; O3-C4-C5-C6 7°; C5-C6-Si7-C8 123°; O3-C4-S11-C12 -48°	2.04
3	C1-C2-O3-C4 -1°; C2-O3-C4-C5 77°; O3-C4-C5-C6 -140°; C5-C6-Si7-C8 115°; O3-C4-S11-C12 167°	3.97
4	C1-C2-O3-C4 178°; C2-O3-C4-C5 83°; O3-C4-C5-C6 1°; C5-C6-Si7-C8 -125°; O3-C4-S11-C12 68°	4.36